Conformers, calculated (gas phase, atoms numbered as in the SMILES, hydrogens last, ±0.1 kcal/mol)

COC(=O)CC(=O)O/N=C/C(F)F:

conformer	shape	energy above the lowest (kcal/mol)
1	C1-O2-C3-O4 2°; O2-C3-C5-C6 28°; C3-C5-C6-O7 -119°; C5-C6-O8-N9 -3°; C6-O8-N9-C10 -178°	0.00
2	C1-O2-C3-O4 1°; O2-C3-C5-C6 -169°; C3-C5-C6-O7 -113°; C5-C6-O8-N9 1°; C6-O8-N9-C10 -175°	0.30
3	C1-O2-C3-O4 1°; O2-C3-C5-C6 49°; C3-C5-C6-O7 -127°; C5-C6-O8-N9 -180°; C6-O8-N9-C10 -180°	0.68
4	C1-O2-C3-O4 -4°; O2-C3-C5-C6 -85°; C3-C5-C6-O7 5°; C5-C6-O8-N9 -179°; C6-O8-N9-C10 -178°	0.70
5	C1-O2-C3-O4 4°; O2-C3-C5-C6 76°; C3-C5-C6-O7 8°; C5-C6-O8-N9 -179°; C6-O8-N9-C10 178°	0.71

COC(=O)CC(=O)O/N=C\C(F)F:

conformer	shape	energy above the lowest (kcal/mol)
1	C1-O2-C3-O4 1°; O2-C3-C5-C6 -167°; C3-C5-C6-O7 -113°; C5-C6-O8-N9 -1°; C6-O8-N9-C10 -174°	0.00
2	C1-O2-C3-O4 1°; O2-C3-C5-C6 180°; C3-C5-C6-O7 -112°; C5-C6-O8-N9 178°; C6-O8-N9-C10 140°	0.04
3	C1-O2-C3-O4 -2°; O2-C3-C5-C6 -24°; C3-C5-C6-O7 118°; C5-C6-O8-N9 2°; C6-O8-N9-C10 177°	0.20
4	C1-O2-C3-O4 2°; O2-C3-C5-C6 25°; C3-C5-C6-O7 -119°; C5-C6-O8-N9 -2°; C6-O8-N9-C10 -178°	0.22
5	C1-O2-C3-O4 4°; O2-C3-C5-C6 81°; C3-C5-C6-O7 1°; C5-C6-O8-N9 -1°; C6-O8-N9-C10 -180°	0.99

COC(=O)CC(=O)O/N=C\C1CC1:

conformer	shape	energy above the lowest (kcal/mol)
1	C1-O2-C3-O4 -2°; O2-C3-C5-C6 -26°; C3-C5-C6-O7 119°; C5-C6-O8-N9 1°; C6-O8-N9-C10 176°	0.00
2	C1-O2-C3-O4 -2°; O2-C3-C5-C6 -27°; C3-C5-C6-O7 119°; C5-C6-O8-N9 4°; C6-O8-N9-C10 -178°	0.00
3	C1-O2-C3-O4 0°; O2-C3-C5-C6 -158°; C3-C5-C6-O7 -117°; C5-C6-O8-N9 0°; C6-O8-N9-C10 -176°	0.07
4	C1-O2-C3-O4 0°; O2-C3-C5-C6 77°; C3-C5-C6-O7 -162°; C5-C6-O8-N9 170°; C6-O8-N9-C10 167°	2.37

COC(=O)CC(=O)O/N=C\CC(C)=O:

conformer	shape	energy above the lowest (kcal/mol)
1	C1-O2-C3-O4 -2°; O2-C3-C5-C6 -147°; C3-C5-C6-O7 -122°; C5-C6-O8-N9 -179°; C6-O8-N9-C10 170°	0.00
2	C1-O2-C3-O4 2°; O2-C3-C5-C6 26°; C3-C5-C6-O7 -119°; C5-C6-O8-N9 -3°; C6-O8-N9-C10 -179°	0.37
3	C1-O2-C3-O4 0°; O2-C3-C5-C6 -160°; C3-C5-C6-O7 -115°; C5-C6-O8-N9 0°; C6-O8-N9-C10 178°	0.87
4	C1-O2-C3-O4 -2°; O2-C3-C5-C6 -25°; C3-C5-C6-O7 118°; C5-C6-O8-N9 3°; C6-O8-N9-C10 -176°	1.12

COC(=O)CC(=O)O/N=C\CN:

conformer	shape	energy above the lowest (kcal/mol)
1	C1-O2-C3-O4 0°; O2-C3-C5-C6 -179°; C3-C5-C6-O7 -109°; C5-C6-O8-N9 179°; C6-O8-N9-C10 157°; hydrogen bond N12-H···O4 2.22 Å	0.00
2	C1-O2-C3-O4 -2°; O2-C3-C5-C6 -24°; C3-C5-C6-O7 117°; C5-C6-O8-N9 3°; C6-O8-N9-C10 179°	0.28
3	C1-O2-C3-O4 0°; O2-C3-C5-C6 -161°; C3-C5-C6-O7 -116°; C5-C6-O8-N9 2°; C6-O8-N9-C10 -173°	0.50
4	C1-O2-C3-O4 1°; O2-C3-C5-C6 179°; C3-C5-C6-O7 -110°; C5-C6-O8-N9 177°; C6-O8-N9-C10 153°; hydrogen bond N12-H···O4 2.24 Å	0.93
5	C1-O2-C3-O4 -4°; O2-C3-C5-C6 -82°; C3-C5-C6-O7 0°; C5-C6-O8-N9 -1°; C6-O8-N9-C10 179°	1.59

COC(=O)CC(=O)O/N=C/N(C)C:

conformer	shape	energy above the lowest (kcal/mol)
1	C1-O2-C3-O4 3°; O2-C3-C5-C6 34°; C3-C5-C6-O7 -123°; C5-C6-O8-N9 -1°; C6-O8-N9-C10 -171°	0.00
2	C1-O2-C3-O4 0°; O2-C3-C5-C6 -152°; C3-C5-C6-O7 -119°; C5-C6-O8-N9 2°; C6-O8-N9-C10 -168°	0.86
3	C1-O2-C3-O4 5°; O2-C3-C5-C6 82°; C3-C5-C6-O7 1°; C5-C6-O8-N9 -2°; C6-O8-N9-C10 178°	1.58
4	C1-O2-C3-O4 2°; O2-C3-C5-C6 62°; C3-C5-C6-O7 -137°; C5-C6-O8-N9 -179°; C6-O8-N9-C10 -172°	1.87